# Electron affinities of radicals (computed, gas phase, 298.15 K, from a machine-learned potential, ±1.9 kJ/mol)

radical              anion                 electron affinity (kJ/mol)
N#Cc1cc([NH])n[nH]1  N#Cc1cc([NH-])n[nH]1  192
N#CC1=CC(N)=N[N]1    N#Cc1cc(N)n[n-]1      294